Calculated electron affinities of radicals (gas phase, 298.15 K, ±0.02 eV)

radical: anion, electron affinity (eV)
CN(C)c1ccc([S])o1: CN(C)c1ccc([S-])o1, 1.779
CCc1ccc([S])o1: CCc1ccc([S-])o1, 2.051